Reaction energies, computed (gas phase, 298.15 K, from a machine-learned potential, ±3 kJ/mol)

{"reaction": "COC1C(Cl)CC(NO)C1C(C)(C)C + Cl (hydrogen chloride) -> COC1CCC(NO)C1C(C)(C)C + ClCl (chlorine)", "type": "reverse of the chlorination of a saturated carbon", "delta_h_kj_per_mol": 127}
{"reaction": "COC1=CCC(S)CC1 + O (water) -> COC1CCC(S)CC1O", "type": "reverse of the loss of water", "delta_h_kj_per_mol": -31}
{"reaction": "CCC(C=NO)(COC)NO -> COC1CCC1(C=NO)NO + [H][H] (hydrogen)", "type": "reverse of the opening of the four-membered ring with hydrogen", "delta_h_kj_per_mol": 118}
{"reaction": "CCC(OC)C(Cl)C(C)(C)C -> COC1CCC1(Cl)C(C)(C)C + [H][H] (hydrogen)", "type": "reverse of the opening of the four-membered ring with hydrogen", "delta_h_kj_per_mol": 124}
{"reaction": "ONC1(S)CCC1OCCl + Cl (hydrogen chloride) -> COC1CCC1(S)NO + ClCl (chlorine)", "type": "reverse of the chlorination of a saturated carbon", "delta_h_kj_per_mol": 138}
{"reaction": "COC1C(Cl)CC1Cl + Cl (hydrogen chloride) -> COC1CCC1Cl + ClCl (chlorine)", "type": "reverse of the chlorination of a saturated carbon", "delta_h_kj_per_mol": 124}
{"reaction": "COC1CCCCC([N+](=O)[O-])CC1 -> COC1CCC2CC2([N+](=O)[O-])CC1 + [H][H] (hydrogen)", "type": "reverse of the opening of the three-membered ring with hydrogen", "delta_h_kj_per_mol": 112}
{"reaction": "COC1CCC2CCCCC2C1Cl + Cl (hydrogen chloride) -> COC1CCC2CCCCC2C1 + ClCl (chlorine)", "type": "reverse of the chlorination of a saturated carbon", "delta_h_kj_per_mol": 128}